**Geometry, computed (isolated molecules, Å, at the energy minimum)**

**CP(C)[C@@H]1CC[C@](O)(C(=O)O)[C@H]1F, C8H14FO3P**

Rotational constants (GHz): 1.397, 0.420, 0.386

27
C8H14FO3P
O 1.1492 -3.3116 2.1993
C 1.5462 -1.2666 -0.7156
H -3.1751 2.6568 0.1243
H -1.3553 3.6197 -1.8735
H -1.7348 2.5362 1.1573
C -0.0320 0.5545 -0.1370
H -1.0574 -1.3664 -0.0842
C 1.0975 0.1592 -1.1179
H 0.1099 2.7255 -2.2671
C -2.3834 1.9921 0.4691
O 0.1670 -3.6647 0.2137
H 2.6263 -1.3858 -0.6928
C -0.6151 2.9246 -1.4790
C -0.3905 -0.7615 0.5353
F -1.0012 -0.5908 1.7619
O 1.7717 -0.7944 1.6122
H 0.0607 -4.5390 0.6099
H -0.1056 3.3919 -0.6345
H 0.3658 1.2099 0.6417
H 1.9195 0.8670 -1.0468
P -1.4543 1.3664 -0.9850
H -2.8423 1.1617 1.0020
H 1.1272 -2.0073 -1.3935
H 1.6948 -1.2700 2.4475
C 0.9681 -1.4685 0.6807
H 0.7473 0.1658 -2.1509
C 0.7961 -2.9046 1.1229

**CP(C)[C@@H]1CC[C@@H](O)C1, C7H15OP**

Rotational constants (GHz): 2.589, 0.826, 0.728

24
C7H15OP
H 0.3290 0.8731 -3.7040
H 1.1316 0.4480 0.0286
C -0.6227 0.3849 1.2781
C 0.5900 0.3911 -2.7625
H -0.9632 -0.8285 3.0640
H 1.3235 -1.3499 3.1314
H 0.6565 -0.6813 -2.9431
H -1.7034 0.4055 1.1118
H 0.6532 2.7094 -1.0225
H -0.3203 1.3406 1.7019
H -1.0066 2.8781 -0.4152
C -0.3984 2.5167 -1.2434
C -0.2918 -0.7717 2.2037
H -0.3720 -1.9257 -0.8929
O 1.0507 -0.5715 2.6423
C 0.1888 -1.5087 -0.0546
C -0.4030 -1.9820 1.2858
C 0.1192 0.0414 -0.0249
H 0.1065 -2.8562 1.6926
H -1.4570 -2.2395 1.1700
P -0.7160 0.7269 -1.5139
H 1.5649 0.7566 -2.4343
H -0.6812 3.0756 -2.1351
H 1.2216 -1.8330 -0.1637